# Tautomers (computed, gas phase, 298.15 K, ±1.6 kJ/mol)

tautomer A: tautomer B, ΔH (A to B) (kJ/mol), ΔG (A to B) (kJ/mol)
O=[N+]([O-])c1csc(=S)[nH]1: O=[N+]([O-])c1csc(S)n1, 6.9, 4.3
OCc1csc(=S)[nH]1: OCc1csc(S)n1, 10.4, 7.8